Conformers (computed, isolated molecules, atoms numbered as in the SMILES, hydrogens last, machine-learned potential, ±0.1 kcal/mol)

N[C@]12CCCCC[C@H]1[C@H]1NCCC[C@@H]1[C@H]2C(=O)Nc1ccccc1

| conformer | shape | ΔE (kcal/mol) |
| --- | --- | --- |
| 1 | H25-N1-C2-C3 58°; C14-C15-C16-O17 7°; C15-C16-N18-C19 -171°; C16-N18-C19-C20 161°; C8 on C9 equatorial; C15 on C14 equatorial; hydrogen bond N18-H···N1 2.23 Å | 0.00 |
| 2 | H25-N1-C2-C3 179°; C14-C15-C16-O17 -162°; C15-C16-N18-C19 174°; C16-N18-C19-C20 -173°; C8 on C9 equatorial; C15 on C14 equatorial | 2.65 |
| 3 | H25-N1-C2-C3 178°; C14-C15-C16-O17 -161°; C15-C16-N18-C19 173°; C16-N18-C19-C20 -172°; C8 on C9 equatorial; C15 on C14 equatorial | 2.67 |
| 4 | H25-N1-C2-C3 -35°; C14-C15-C16-O17 22°; C15-C16-N18-C19 -174°; C16-N18-C19-C20 177°; C8 on C9 equatorial; C15 on C14 equatorial | 2.73 |
| 5 | H25-N1-C2-C3 -62°; C14-C15-C16-O17 -165°; C15-C16-N18-C19 177°; C16-N18-C19-C20 -1°; C8 on C9 equatorial; C15 on C14 equatorial | 2.93 |

N[C@]12CCCCC[C@H]1[C@@H]1NCCC[C@H]1[C@H]2C(=O)Nc1ccccc1

| conformer | shape | ΔE (kcal/mol) |
| --- | --- | --- |
| 1 | H25-N1-C2-C3 -61°; C14-C15-C16-O17 71°; C15-C16-N18-C19 175°; C16-N18-C19-C20 9°; C8 on C9 equatorial; C15 on C14 equatorial | 0.00 |
| 2 | H25-N1-C2-C3 178°; C14-C15-C16-O17 54°; C15-C16-N18-C19 -179°; C16-N18-C19-C20 -11°; C8 on C9 equatorial; C15 on C14 equatorial | 0.18 |
| 3 | H25-N1-C2-C3 -54°; C14-C15-C16-O17 43°; C15-C16-N18-C19 -176°; C16-N18-C19-C20 173°; C8 on C9 equatorial; C15 on C14 equatorial | 1.16 |
| 4 | H25-N1-C2-C3 78°; C14-C15-C16-O17 48°; C15-C16-N18-C19 -178°; C16-N18-C19-C20 178°; C8 on C9 equatorial; C15 on C14 equatorial | 1.60 |
| 5 | H25-N1-C2-C3 -61°; C14-C15-C16-O17 -136°; C15-C16-N18-C19 177°; C16-N18-C19-C20 4°; C8 on C9 equatorial; C15 on C14 equatorial | 3.12 |

N[C@]12CCCCC[C@H]1[C@@H]1NCCC[C@@H]1[C@H]2C(=O)Nc1ccccc1

| conformer | shape | ΔE (kcal/mol) |
| --- | --- | --- |
| 1 | H25-N1-C2-C3 170°; C14-C15-C16-O17 5°; C15-C16-N18-C19 -172°; C16-N18-C19-C20 165°; C8 on C9 equatorial; C15 on C14 axial; hydrogen bond N18-H···N1 2.20 Å | 0.00 |
| 2 | H25-N1-C2-C3 174°; C14-C15-C16-O17 -5°; C15-C16-N18-C19 -176°; C16-N18-C19-C20 -7°; hydrogen bond N18-H···N1 2.01 Å | 4.01 |
| 3 | H25-N1-C2-C3 173°; C14-C15-C16-O17 -5°; C15-C16-N18-C19 -176°; C16-N18-C19-C20 -8°; hydrogen bond N18-H···N1 2.02 Å | 4.44 |
| 4 | H25-N1-C2-C3 166°; C14-C15-C16-O17 4°; C15-C16-N18-C19 -175°; C16-N18-C19-C20 170°; hydrogen bond N18-H···N1 2.12 Å | 7.44 |
| 5 | H25-N1-C2-C3 -61°; C14-C15-C16-O17 39°; C15-C16-N18-C19 -176°; C16-N18-C19-C20 -177°; hydrogen bond N1-H···N10 2.25 Å | 9.22 |

C(#C[C@H]1CCc2ccccc2C1)c1ccncn1

| conformer | shape | ΔE (kcal/mol) |
| --- | --- | --- |
| 1 | differs in other angles | 0.00 |
| 2 | differs in other angles | 0.03 |
| 3 | differs in other angles | 2.38 |
| 4 | differs in other angles | 2.43 |
| 5 | differs in other angles | 2.55 |

CO[C@](N)(C#N)Cc1ccco1

| conformer | shape | ΔE (kcal/mol) |
| --- | --- | --- |
| 1 | C1-O2-C3-N4 178°; O2-C3-N4-H16 -54°; O2-C3-C7-C8 -59°; C3-C7-C8-C9 -90° | 0.00 |
| 2 | C1-O2-C3-N4 56°; O2-C3-N4-H16 146°; O2-C3-C7-C8 175°; C3-C7-C8-C9 -97° | 0.47 |
| 3 | C1-O2-C3-N4 59°; O2-C3-N4-H16 57°; O2-C3-C7-C8 -67°; C3-C7-C8-C9 -89° | 0.49 |
| 4 | C1-O2-C3-N4 177°; O2-C3-N4-H16 68°; O2-C3-C7-C8 -51°; C3-C7-C8-C9 116° | 0.65 |
| 5 | C1-O2-C3-N4 61°; O2-C3-N4-H16 -65°; O2-C3-C7-C8 -179°; C3-C7-C8-C9 -83° | 1.01 |

C=CCCOC(=O)OCC

| conformer | shape | ΔE (kcal/mol) |
| --- | --- | --- |
| 1 | C1-C2-C3-C4 -115°; C2-C3-C4-O5 179°; C3-C4-O5-C6 82°; C4-O5-C6-O7 2°; O5-C6-O8-C9 -180° | 0.00 |
| 2 | C1-C2-C3-C4 -114°; C2-C3-C4-O5 179°; C3-C4-O5-C6 82°; C4-O5-C6-O7 1°; O5-C6-O8-C9 179° | 0.03 |
| 3 | C1-C2-C3-C4 -117°; C2-C3-C4-O5 64°; C3-C4-O5-C6 -97°; C4-O5-C6-O7 -5°; O5-C6-O8-C9 180° | 0.03 |
| 4 | C1-C2-C3-C4 115°; C2-C3-C4-O5 174°; C3-C4-O5-C6 82°; C4-O5-C6-O7 1°; O5-C6-O8-C9 -179° | 0.11 |
| 5 | C1-C2-C3-C4 -119°; C2-C3-C4-O5 -64°; C3-C4-O5-C6 178°; C4-O5-C6-O7 0°; O5-C6-O8-C9 -179° | 0.14 |